## Reaction enthalpies from bond strengths, computed (gas phase, 298.15 K, bond dissociation enthalpies in kJ/mol, machine-learned potential, ±3 kJ/mol)

CS(=O)(=O)c1ccccc1-c1ccccc1 + CCl (chloromethane) -> CS(C)(=O)=O (dimethyl sulfone) + Clc1ccccc1-c1ccccc1: ΔH -14.7 kJ/mol
  broken: S-C in CS(=O)(=O)c1ccccc1-c1ccccc1 335.4, C-Cl in CCl (chloromethane) 349.7
  formed: S-C in CS(C)(=O)=O (dimethyl sulfone) 302.3, C-Cl in Clc1ccccc1-c1ccccc1 397.5